Geometry and vibrations, calculated (isolated molecules, Å, at the energy minimum):

O=C[C@@H](/C=C\c1ccccc1)c1ccc(F)cc1, C16H13FO:

31
O=C[C@@H](/C=C\c1ccccc1)c1ccc(F)cc1
H -0.8348 1.5385 3.1615
C -0.9563 1.3375 1.0308
C 0.9218 -0.1911 -1.0730
C -1.2175 4.1025 0.9836
C 2.1463 -0.3180 -1.9663
C 1.0056 -1.7318 0.9363
C 0.3216 -2.6453 -1.1775
H -1.3713 3.8949 -1.1455
C -0.2670 0.2874 -1.8510
H -0.1540 -4.7531 -1.1712
C -1.0560 3.4444 2.1991
C -1.1126 1.2536 -1.4734
H -1.8738 1.5584 -2.1827
C 0.4341 -4.0368 0.7540
C 0.1653 -3.8967 -0.5965
C -1.2455 3.3802 -0.2021
H 0.1231 -2.5226 -2.2339
C 0.8556 -2.9786 1.5357
C -0.9354 2.0595 2.2195
H -0.3934 -0.1499 -2.8330
H 1.1742 0.5245 -0.2867
F 0.2823 -5.2433 1.3222
O 2.1245 -0.2823 -3.1705
H 1.0564 -3.1327 2.5853
H -0.8952 0.2580 1.0539
H 3.0911 -0.4922 -1.4208
C 0.7335 -1.5487 -0.4176
C -1.0945 1.9899 -0.1970
H -1.3227 5.1779 0.9600
H 1.3298 -0.8900 1.5345
H -1.0350 4.0059 3.1221

Harmonic vibrations (cm^-1): 17, 31, 45, 52, 85, 88, 146, 164, 199, 232, 278, 327, 386, 405, 413, 423, 426, 476, 491, 538, 575, 624, 631, 651, 702, 713, 725, 744, 775, 803, 823, 832, 848, 855, 865, 931, 942, 959, 979, 993, 996, 1007, 1017, 1025, 1035, 1050, 1098, 1104, 1116, 1173, 1179, 1200, 1202, 1220, 1247, 1257, 1268, 1304, 1321, 1326, 1344, 1357, 1408, 1437, 1453, 1480, 1532, 1549, 1623, 1642, 1650, 1656, 1696, 1777, 2930, 3054, 3150, 3176, 3177, 3180, 3182, 3187, 3191, 3198, 3208, 3216, 3217
Zero-point energy: 640 kJ/mol
Entropy at 298.15 K (vibrations below 60 cm^-1 counted as 60): 526.4 J/(mol K)
Rotational constants (GHz): 0.653, 0.243, 0.194

CC(C)C1CCN(Br)CC1, C8H16BrN:

26
CC(C)C1CCN(Br)CC1
C -0.0355 -1.3490 0.4290
H 0.2195 -1.8795 -2.2200
H 0.1314 -0.7188 -3.5364
H -0.7096 2.3013 -1.6478
Br -0.0616 -0.6294 4.4896
C 0.4295 -0.8484 -2.4963
H -1.0818 -1.6449 0.3123
H -0.3410 2.0785 0.4627
H 0.8974 1.1077 2.3498
H -1.6448 0.9107 0.6622
H 1.2331 0.2871 -0.1132
C -0.1051 1.5599 -2.1662
H 0.5739 -2.0762 -0.1071
H -1.3682 -0.0807 -1.6264
C 0.1594 0.0547 -0.1430
H 1.4064 -1.2011 2.0334
H 0.1480 -2.4201 2.2970
C -0.2978 0.1540 -1.6046
H -0.7348 1.5855 2.8462
N -0.4905 -0.4708 2.6440
H 0.9420 1.8609 -2.0873
H -0.3796 1.5894 -3.2201
C -0.5650 1.0538 0.7584
C 0.3381 -1.4242 1.9024
H 1.5094 -0.6954 -2.4389
C -0.1730 0.8951 2.2204

Harmonic vibrations (cm^-1): 55, 63, 148, 199, 211, 211, 242, 260, 287, 361, 387, 409, 420, 478, 482, 511, 686, 816, 822, 870, 904, 928, 946, 973, 977, 1010, 1033, 1054, 1101, 1115, 1137, 1170, 1193, 1205, 1210, 1270, 1278, 1301, 1320, 1330, 1355, 1370, 1376, 1385, 1399, 1406, 1408, 1423, 1476, 1490, 1494, 1500, 1505, 1512, 1516, 1525, 2968, 2970, 2979, 3006, 3029, 3032, 3032, 3036, 3094, 3096, 3099, 3104, 3105, 3106, 3123, 3125
Zero-point energy: 613 kJ/mol
Entropy at 298.15 K (vibrations below 60 cm^-1 counted as 60): 435.9 J/(mol K)
Rotational constants (GHz): 2.979, 0.361, 0.331

CC(C)[C@@]1(S(N)(=O)=O)[C@@H](F)CS[C@@H]1Cl, C7H13ClFNO2S2:

27
CC(C)[C@@]1(S(N)(=O)=O)[C@@H](F)CS[C@@H]1Cl
C 0.2120 -0.1019 0.1172
H 0.1894 -1.8504 -2.5792
H -1.6154 -1.5877 1.7771
H -0.6820 2.4918 0.6360
S 2.4977 -1.6398 0.0276
H -2.6170 -0.2118 2.2081
H -2.1026 1.7051 -0.0528
H 3.5655 0.5117 -0.0748
N 0.5270 -0.9021 -2.4940
H -2.0454 2.0726 1.6682
H 0.7166 -0.4482 -3.3767
Cl -0.1795 -2.8930 -0.2104
H -0.2923 0.4688 2.0627
C -1.4502 1.7426 0.8177
O -1.7809 -0.4434 -1.5850
H 2.5858 0.2036 -1.5310
C 1.4645 0.8020 0.2044
C -1.9885 -0.6292 1.4215
H 0.6455 -1.6398 1.5442
C 2.6320 0.1012 -0.4505
O -0.1663 1.3846 -2.0251
C -0.8655 0.3676 1.1402
H 1.2790 1.7835 -0.2218
C 0.7424 -1.5122 0.4700
H -2.6046 -0.8055 0.5452
S -0.4444 0.0506 -1.5860
F 1.7772 0.9793 1.5473

Harmonic vibrations (cm^-1): 71, 97, 106, 139, 156, 177, 211, 215, 230, 233, 258, 261, 284, 305, 323, 332, 340, 386, 417, 446, 488, 505, 539, 582, 602, 648, 662, 745, 771, 848, 868, 887, 910, 939, 948, 980, 998, 1042, 1061, 1091, 1115, 1146, 1171, 1196, 1213, 1219, 1231, 1279, 1291, 1344, 1363, 1370, 1387, 1400, 1416, 1436, 1474, 1492, 1507, 1516, 1524, 1575, 3049, 3052, 3066, 3093, 3114, 3119, 3124, 3134, 3140, 3154, 3161, 3524, 3644
Zero-point energy: 551 kJ/mol
Entropy at 298.15 K (vibrations below 60 cm^-1 counted as 60): 501.1 J/(mol K)
Rotational constants (GHz): 0.600, 0.527, 0.476

CC(C)[C@@]1(S(N)(=O)=O)[C@H](Cl)SC[C@@H]1F, C7H13ClFNO2S2:

27
CC(C)[C@@]1(S(N)(=O)=O)[C@H](Cl)SC[C@@H]1F
O -1.4599 1.8109 -0.8618
H -0.2664 -3.3361 -0.7678
N -0.0227 1.3240 -2.7658
H 0.4192 -0.6942 1.7229
C -0.0937 0.1439 1.2436
C -0.0639 -2.4665 -0.1487
H -0.5391 -2.5898 0.8213
S -0.0928 1.5238 -1.1604
H -0.0973 2.2959 1.5678
H -2.0105 -0.9322 1.3517
H -0.7354 0.7017 -3.1171
H -2.1589 0.8136 1.1105
C -1.5780 0.0362 1.5988
Cl 2.6118 -0.2142 -1.8830
C 1.7292 -0.4956 -0.3384
H -1.6301 -1.0625 -0.7199
H -1.6753 0.1605 2.6769
C -0.5607 -1.2152 -0.8400
H 1.5133 1.5994 1.6105
H 0.4015 1.3233 2.9525
H 2.3161 0.0433 0.3961
F -0.3294 -1.3709 -2.2053
C 0.4727 1.4198 1.8697
C 0.2528 -0.0440 -0.2834
O 0.9612 2.4168 -0.8154
H 0.9041 1.0699 -3.0793
S 1.7323 -2.2620 0.0642

Harmonic vibrations (cm^-1): 65, 88, 118, 136, 154, 197, 209, 220, 232, 236, 259, 271, 292, 300, 325, 344, 361, 395, 451, 466, 483, 502, 528, 604, 609, 695, 710, 729, 754, 848, 877, 882, 909, 946, 962, 980, 988, 1007, 1060, 1102, 1119, 1150, 1182, 1193, 1200, 1216, 1221, 1272, 1288, 1336, 1363, 1388, 1391, 1409, 1421, 1438, 1481, 1492, 1507, 1520, 1525, 1606, 3036, 3050, 3052, 3087, 3112, 3127, 3128, 3142, 3148, 3153, 3155, 3532, 3644
Zero-point energy: 553 kJ/mol
Entropy at 298.15 K (vibrations below 60 cm^-1 counted as 60): 498.7 J/(mol K)
Rotational constants (GHz): 0.642, 0.531, 0.433